**Geometry and vibrations (calculated, isolated molecules, Å, at the energy minimum)**

O=C(CS)NCC1CCC1, C7H13NOS:

23
O=C(CS)NCC1CCC1
H 0.3096 -0.8341 2.5638
C 1.8672 1.0121 1.5402
S -0.1037 -0.1296 -3.5195
H 0.6405 0.8411 -2.9778
C -1.6791 -0.0285 -1.1335
H -0.0310 1.4141 0.5269
H -1.6991 -1.0886 1.1577
C -1.6326 0.2587 -2.6291
N -0.7657 -0.8973 -0.6565
H -0.0741 -1.2385 -1.3025
H -0.2087 1.5782 2.2808
C 1.7950 -0.4445 1.0306
O -2.5423 0.5008 -0.4535
H -1.9036 1.3002 -2.7712
H 2.2328 1.0515 2.5651
C 0.3240 1.0536 1.4918
H 2.4966 -1.1722 1.4334
H -2.4055 -0.3457 -3.1030
H 2.4161 1.7335 0.9393
H 1.8375 -0.4719 -0.0595
C -0.7082 -1.2673 0.7433
C 0.3321 -0.4896 1.5276
H -0.4979 -2.3360 0.8056

Vibrational wavenumbers, cm⁻¹: 28, 58, 74, 86, 142, 193, 252, 262, 296, 338, 418, 504, 564, 608, 644, 663, 753, 760, 772, 809, 859, 909, 936, 940, 968, 985, 1014, 1044, 1122, 1146, 1153, 1206, 1214, 1253, 1256, 1261, 1270, 1274, 1278, 1284, 1340, 1372, 1407, 1447, 1478, 1479, 1490, 1516, 1573, 1740, 2702, 3045, 3051, 3058, 3066, 3071, 3082, 3110, 3115, 3122, 3136, 3149, 3609
Zero-point energy: 5.316 eV
Entropy at 298.15 K (vibrations below 60 cm^-1 counted as 60): 439.8 J/(mol K)
Rotational constants (GHz): 1.670, 0.666, 0.570

O=C(CS)NCCCO, C5H11NO2S:

20
O=C(CS)NCCCO
C 2.0887 -0.6709 0.3154
H 1.9865 0.1490 2.2900
H 1.8781 1.3518 1.0051
H 1.7489 -0.4246 -0.6959
H -0.8695 1.5680 -0.0435
H -0.2880 1.0379 2.1955
H -1.0495 -0.0354 -2.7428
C 1.5554 0.3522 1.3082
C 0.0389 0.3181 1.4472
H 0.8171 -2.1134 0.3429
H -3.3466 1.6952 -1.1895
N -0.6622 0.6154 0.2093
O -0.8347 -1.5378 -0.4820
H 3.1772 -0.6306 0.3094
O 1.7239 -1.9905 0.6549
H -2.5756 -0.5873 -2.0901
H -0.2790 -0.6713 1.7700
C -1.0422 -0.3404 -0.6501
C -1.7516 0.0996 -1.9208
S -2.3158 1.8149 -2.0331

Vibrational wavenumbers, cm⁻¹: 38, 89, 113, 143, 171, 209, 263, 266, 325, 410, 437, 528, 550, 602, 629, 655, 763, 792, 817, 857, 900, 992, 1015, 1037, 1103, 1125, 1130, 1218, 1222, 1254, 1276, 1296, 1331, 1387, 1397, 1420, 1445, 1454, 1478, 1494, 1513, 1582, 1717, 2706, 3011, 3032, 3072, 3083, 3085, 3094, 3129, 3146, 3596, 3704
Zero-point energy: 4.532 eV
Entropy at 298.15 K (vibrations below 60 cm^-1 counted as 60): 418.1 J/(mol K)
Rotational constants (GHz): 2.690, 0.688, 0.615

O=C(CS)NCCl, C3H6ClNOS:

13
O=C(CS)NCCl
H -0.8703 0.9558 -0.0465
C 0.2924 -0.5927 1.6311
O 1.1616 -1.4090 -0.4177
H 0.5591 1.6851 2.2369
H 0.5914 -0.1499 -2.3622
H -0.3572 -1.4338 1.8730
C 0.4543 -0.5827 0.1199
H 1.2655 -0.8037 2.0643
N -0.2298 0.3769 -0.5654
H -0.3986 1.3461 -2.3835
C -0.2914 0.3472 -1.9797
Cl -1.7093 -0.5870 -2.5886
S -0.4678 0.8477 2.4182

Vibrational wavenumbers, cm⁻¹: 46, 69, 90, 179, 265, 306, 386, 434, 538, 612, 657, 715, 763, 807, 868, 1015, 1040, 1144, 1211, 1254, 1274, 1289, 1347, 1445, 1481, 1554, 1762, 2705, 3080, 3125, 3146, 3200, 3598
Zero-point energy: 2.567 eV
Entropy at 298.15 K (vibrations below 60 cm^-1 counted as 60): 386.6 J/(mol K)
Rotational constants (GHz): 3.247, 0.833, 0.726